# Calculated tautomers (gas phase, 298.15 K, ±3 kJ/mol)

| tautomer A | tautomer B | ΔH (A to B) (kJ/mol) | ΔG (A to B) (kJ/mol) |
| --- | --- | --- | --- |
| CCCC1(N=C(O)c2ncon2)CC(C(CC)CO)CCCN1 | CCCC1(NC(=O)c2ncon2)CC(C(CC)CO)CCCN1 | -66.2 | -64.1 |
| CCCCC(=CCO)C1=CC=C(C(N)=O)C(=S)C1 | CCCCC(=CCO)c1ccc(C(N)=O)c(S)c1 | -94.2 | -94.7 |
| CCCCC(=CCO)c1ccc(C(=N)O)c(S)c1 | CCCCC(=CCO)c1ccc(C(N)=O)c(S)c1 | -58.1 | -59.7 |
| CCCCC(=CCO)C1=CC(=S)C(C(N)=O)C=C1 | CCCCC(=CCO)c1ccc(C(N)=O)c(S)c1 | -110.5 | -110.8 |
| CCCCC(=CCO)C1=CC=C(C(=N)O)C(=S)C1 | CCCCC(=CCO)c1ccc(C(N)=O)c(S)c1 | -154.9 | -157.4 |
| C=C(O)ONC1C(C(F)F)CCc2ncccc2C1(F)CCCC | CCCCC1(F)c2cccnc2CCC(C(F)F)C1NOC(C)=O | -127.0 | -132.3 |